**Computed enthalpies of homolysis (gas phase, 298.15 K, some bonds left out, ±0.5 kcal/mol)**

**CCCCC(C)CN**

| bond | radicals formed | enthalpy of homolysis (kcal/mol) |
| --- | --- | --- |
| C-H | [CH2]CCCC(C)CN + [H] | 101.3 |
| C-H | [CH2]C(CN)CCCC + [H] | 101.2 |
| N-H | CCCCC(C)C[NH] + [H] | 99.2 |
| C-H | C[CH]CCC(C)CN + [H] | 98.9 |
| C-H | CC[CH]CC(C)CN + [H] | 98.4 |
| C-H | CCC[CH]C(C)CN + [H] | 98.3 |
| C-H | CCCC[C](C)CN + [H] | 96.9 |
| C-H | CCCCC(C)[CH]N + [H] | 92.6 |
| C-C | [CH3] + [CH2]CCC(C)CN | 89.4 |
| C-C | CCCC[CH]CN + [CH3] | 88.5 |
| C-C | [CH2]CC + [CH2]C(C)CN | 88.2 |
| C-C | [CH2]C + [CH2]CC(C)CN | 88.0 |
| C-C | [CH2]CCC + C[CH]CN | 87.4 |
| C-N | [CH2]C(C)CCCC + [NH2] | 85.4 |
| C-C | C[CH]CCCC + [CH2]N | 80.1 |

**OCCOc1nnsn1**

| bond | radicals formed | enthalpy of homolysis (kcal/mol) |
| --- | --- | --- |
| C-O | [O]CCO + [c]1nnsn1 | 109.9 |
| O-H | [O]CCOc1nnsn1 + [H] | 107.4 |
| C-H | OC[CH]Oc1nnsn1 + [H] | 99.5 |
| C-O | [OH] + [CH2]COc1nnsn1 | 96.0 |
| C-H | O[CH]COc1nnsn1 + [H] | 92.9 |
| C-C | [CH2]O + [CH2]Oc1nnsn1 | 88.0 |

**N#Cc1ccc(N)cn1**

| bond | radicals formed | enthalpy of homolysis (kcal/mol) |
| --- | --- | --- |
| C-C | [C]#N + Nc1cc[c]nc1 | 128.7 |
| C-H | N#Cc1[c]cc(N)cn1 + [H] | 114.1 |
| C-H | N#Cc1c[c]c(N)cn1 + [H] | 113.4 |
| C-H | N#Cc1ccc(N)[c]n1 + [H] | 107.1 |
| C-N | N#Cc1cc[c]cn1 + [NH2] | 106.6 |
| N-H | N#Cc1ccc([NH])cn1 + [H] | 93.0 |

**CC(C)(C)C1CCNC1**

| bond | radicals formed | enthalpy of homolysis (kcal/mol) |
| --- | --- | --- |
| C-H | [CH2]C(C)(C)C1CCNC1 + [H] | 102.3 |
| C-H | CC(C)(C)C1[CH]CNC1 + [H] | 97.2 |
| C-H | CC(C)(C)[C]1CCNC1 + [H] | 95.2 |
| N-H | CC(C)(C)C1CC[N]C1 + [H] | 91.7 |
| C-H | CC(C)(C)C1[CH]NCC1 + [H] | 90.8 |
| C-H | CC(C)(C)C1C[CH]NC1 + [H] | 90.7 |
| C-C | [CH3] + C[C](C)C1CCNC1 | 86.4 |
| C-C | C[C](C)C + [CH]1CCNC1 | 82.8 |

**NCc1ccccc1N**

| bond | radicals formed | enthalpy of homolysis (kcal/mol) |
| --- | --- | --- |
| C-H | NCc1c[c]ccc1N + [H] | 113.5 |
| C-H | NCc1ccc[c]c1N + [H] | 113.0 |
| C-H | NCc1cc[c]cc1N + [H] | 112.4 |
| C-H | NCc1[c]cccc1N + [H] | 112.2 |
| C-N | NCc1[c]cccc1 + [NH2] | 107.0 |
| N-H | [NH]Cc1ccccc1N + [H] | 101.6 |
| C-C | [CH2]N + Nc1[c]cccc1 | 98.8 |
| N-H | [NH]c1ccccc1CN + [H] | 92.0 |
| C-H | N[CH]c1ccccc1N + [H] | 84.0 |
| C-N | [NH2] + [CH2]c1ccccc1N | 75.6 |